**Bond strengths, calculated (isolated molecules, 298.15 K, machine-learned potential, ±2 kJ/mol)**

**COc1ccc2ccc(NC(C)=O)nc2c1**

bond: radicals formed; bond dissociation enthalpy (kJ/mol)
C-H: COc1[c]c2nc(NC(C)=O)ccc2cc1 + [H]; 481.7
C-H: COc1[c]cc2ccc(NC(C)=O)nc2c1 + [H]; 479.1
C-H: COc1ccc2c[c]c(NC(C)=O)nc2c1 + [H]; 478.0
C-H: COc1c[c]c2ccc(NC(C)=O)nc2c1 + [H]; 473.0
C-H: COc1ccc2[c]cc(NC(C)=O)nc2c1 + [H]; 471.5
C-N: COc1ccc2cc[c]nc2c1 + CC([NH])=O; 460.4
N-H: COc1ccc2ccc([N]C(C)=O)nc2c1 + [H]; 435.8
C-O: C[O] + CC(=O)Nc1ccc2cc[c]cc2n1; 431.7
C-H: [CH2]Oc1ccc2ccc(NC(C)=O)nc2c1 + [H]; 410.8
C-H: [CH2]C(=O)Nc1ccc2ccc(OC)cc2n1 + [H]; 409.7
C-C: COc1ccc2ccc(N[C]=O)nc2c1 + [CH3]; 369.5
C-N: COc1ccc2ccc([NH])nc2c1 + C[C]=O; 364.5
C-O: [CH3] + CC(=O)Nc1ccc2ccc([O])cc2n1; 275.1

**COc1ccc2ccc(O)cc2n1**

C-H: COc1ccc2ccc(O)[c]c2n1 + [H]; 483.8
C-H: COc1[c]cc2ccc(O)cc2n1 + [H]; 480.6
C-H: COc1ccc2c[c]c(O)cc2n1 + [H]; 478.5
C-H: COc1ccc2[c]cc(O)cc2n1 + [H]; 472.7
C-H: COc1c[c]c2ccc(O)cc2n1 + [H]; 472.0
C-O: COc1ccc2cc[c]cc2n1 + [OH]; 469.3
C-O: C[O] + Oc1ccc2cc[c]nc2c1; 439.0
C-H: [CH2]Oc1ccc2ccc(O)cc2n1 + [H]; 412.0
O-H: COc1ccc2ccc([O])cc2n1 + [H]; 366.5
C-O: [CH3] + [O]c1ccc2ccc(O)cc2n1; 311.4

**COc1ccc2ccc(O)nc2c1**

C-H: COc1[c]c2nc(O)ccc2cc1 + [H]; 481.8
C-H: COc1ccc2c[c]c(O)nc2c1 + [H]; 481.2
C-O: COc1ccc2cc[c]nc2c1 + [OH]; 480.6
C-H: COc1[c]cc2ccc(O)nc2c1 + [H]; 479.3
C-H: COc1c[c]c2ccc(O)nc2c1 + [H]; 472.7
C-H: COc1ccc2[c]cc(O)nc2c1 + [H]; 472.5
C-O: C[O] + Oc1ccc2cc[c]cc2n1; 431.7
C-H: [CH2]Oc1ccc2ccc(O)nc2c1 + [H]; 410.9
O-H: COc1ccc2ccc([O])nc2c1 + [H]; 405.6
C-O: [CH3] + [O]c1ccc2ccc(O)nc2c1; 276.1